Acidities (calculated, gas phase, 298.15 K, machine-learned potential, ±0.5 kcal/mol)

C1CC2CNC2CN1

| ion formed | atom | deprotonation enthalpy (kcal/mol) |
| --- | --- | --- |
| C1CC2CNC2C[N-]1 | N | 386.4 |
| C1CC2C[N-]C2CN1 | N | 386.5 |

COC(C)(O)CC#N

| ion formed | atom | deprotonation enthalpy (kcal/mol) |
| --- | --- | --- |
| COC(C)([O-])CC#N | O | 351.2 |
| COC(C)(O)[CH-]C#N | C | 363.4 |